Electron affinities of radicals (calculated, gas phase, 298.15 K, ±0.5 kcal/mol)

radical,anion,electron affinity (kcal/mol)
[CH2]C(=O)C=CC(C)C,[CH2-]C(=O)C=CC(C)C,45.0
[CH2]S(=O)(=O)OCCC1CO1,[CH2-]S(=O)(=O)OCCC1CO1,57.6